# Conformers (calculated, gas phase, atoms numbered as in the SMILES, hydrogens last, from a machine-learned potential, ±0.004 eV)

## N#C[C@]12CCNC[C@H]1CCN2C(F)(F)F

conformer,shape,ΔE (eV)
1,C10-N11-C12-F13 61°; C2 on C3 axial; N11 on C3 equatorial; C9 on C8 axial,0.000
2,C10-N11-C12-F13 -72°; C2 on C3 equatorial; N11 on C3 axial; C9 on C8 equatorial,0.006
3,C10-N11-C12-F13 46°; C2 on C3 equatorial; N11 on C3 axial; C9 on C8 equatorial,0.039
4,C10-N11-C12-F13 -67°; C2 on C3 axial; N11 on C3 equatorial; C9 on C8 axial,0.056
5,C10-N11-C12-F13 173°; C2 on C3 axial; N11 on C3 equatorial; C9 on C8 axial,0.107

## N#C[C@]12CCNC[C@@H]1CCN2C(F)(F)F

conformer,shape,ΔE (eV)
1,C10-N11-C12-F13 -64°; C2 on C3 axial; N11 on C3 equatorial; C9 on C8 equatorial,0.000
2,C10-N11-C12-F13 175°; C2 on C3 axial; N11 on C3 equatorial; C9 on C8 equatorial,0.030
3,C10-N11-C12-F13 58°,0.230
4,C10-N11-C12-F13 59°,0.273

## N#C[C@]12CCOCC[C@H]1CC2

conformer,shape,ΔE (eV)
1,differs in other angles,0.000
2,differs in other angles,0.027
3,differs in other angles,0.081
4,differs in other angles,0.100
5,differs in other angles,0.115

## N#C[C@]12CNC[C@@H](NC(=O)N3CC[C@H]4CCOC[C@H]43)[C@H]1CCS2

conformer,shape,ΔE (eV)
1,C6-C7-N8-C9 -73°; C7-N8-C9-O10 -12°; N8-C9-N11-C12 169°,0.000
2,C6-C7-N8-C9 -76°; C7-N8-C9-O10 -12°; N8-C9-N11-C12 -8°,0.013
3,C6-C7-N8-C9 -83°; C7-N8-C9-O10 -12°; N8-C9-N11-C12 -9°,0.014
4,C6-C7-N8-C9 -153°; C7-N8-C9-O10 7°; N8-C9-N11-C12 -5°,0.152
5,C6-C7-N8-C9 -162°; C7-N8-C9-O10 -14°; N8-C9-N11-C12 172°,0.168

## N#C[C@]12CNC[C@H]1CCN2

conformer,shape,ΔE (eV)
1,differs in other angles,0.000
2,differs in other angles,0.048
3,differs in other angles,0.064

## N#C[C@]12CNCN[C@H]1CC[C@H](/C(CC1CNCNC1)=N\O)[C@H]2NO

conformer,shape,ΔE (eV)
1,C10-C11-C12-C13 -45°; C11-C12-C13-C14 -140°; C12-C13-C14-C15 66°; C12-N20-O21-H48 -176°; C11-C22-N23-O24 60°; hydrogen bond N5-H···O24 2.12 Å; hydrogen bond O24-H···O21 1.99 Å,0.000
2,C10-C11-C12-C13 -44°; C11-C12-C13-C14 -159°; C12-C13-C14-C15 -70°; C12-N20-O21-H48 -176°; C11-C22-N23-O24 61°; hydrogen bond N5-H···O24 2.11 Å; hydrogen bond O24-H···O21 1.98 Å,0.111
3,C10-C11-C12-C13 -43°; C11-C12-C13-C14 -162°; C12-C13-C14-C15 -70°; C12-N20-O21-H48 -178°; C11-C22-N23-O24 -143°; hydrogen bond N23-H···O21 2.16 Å,0.153
4,C10-C11-C12-C13 113°; C11-C12-C13-C14 -172°; C12-C13-C14-C15 72°; C12-N20-O21-H48 -180°; C11-C22-N23-O24 -148°,0.220
5,C10-C11-C12-C13 106°; C11-C12-C13-C14 179°; C12-C13-C14-C15 166°; C12-N20-O21-H48 179°; C11-C22-N23-O24 39°,0.271